# Geometry (computed, isolated molecules, Å, at the energy minimum)

13
C5H5BrN2
Br -0.403 -2.259 -3.374
N -0.836 0.130 -2.024
C 0.077 -0.157 0.026
C 0.271 -1.330 -0.679
H -0.891 1.612 -0.644
N -0.584 0.674 -0.818
C 0.224 1.354 1.987
C 0.463 0.186 1.383
H 0.544 1.526 3.003
H 0.760 -2.226 -0.342
H 0.983 -0.596 1.918
C -0.316 -1.082 -1.931
H -0.293 2.167 1.496

Structure: C=Cc1cc(Br)n[nH]1

14
C6H5N3
C -0.025 1.249 -0.197
H -0.629 -2.665 1.062
H -1.957 -2.221 2.254
N 2.007 3.160 -2.477
C 1.572 2.256 -1.900
C -1.241 -1.897 1.515
H -1.770 0.124 1.671
N 1.428 -0.072 -1.345
N 0.681 -0.791 -0.503
H 0.826 -1.783 -0.466
C -0.210 -0.056 0.212
C 0.999 1.178 -1.161
C -1.133 -0.605 1.190
H -0.548 2.123 0.146

Structure: C=Cc1cc(C#N)n[nH]1

22
C8H12N2
C 2.364 0.063 1.953
H -0.274 -0.417 -3.004
H -3.499 -0.993 -1.169
H 3.055 2.023 2.386
H -2.292 -1.685 -0.085
C -1.556 -0.044 -1.292
C -2.663 -0.752 -0.513
C -1.058 -0.919 -2.439
H -1.874 -1.161 -3.120
N -0.109 1.625 -0.217
H 1.338 2.482 0.921
N 0.927 1.611 0.644
H 2.510 -0.991 2.151
C 3.158 0.959 2.548
H -0.651 -1.857 -2.057
H 0.402 -1.563 0.450
H 3.941 0.643 3.220
H -1.953 0.886 -1.703
C -0.430 0.346 -0.387
C 1.282 0.363 1.033
C 0.415 -0.490 0.378
H -3.030 -0.129 0.301

Structure: C=Cc1cc(C(C)C)n[nH]1

15
C6H6N2O
C 1.029 1.095 -2.547
H -1.472 0.221 -1.461
C 1.303 0.697 -1.301
C -0.767 -0.629 1.387
H -2.260 -1.398 2.760
C 0.340 0.184 -0.344
H 2.320 0.746 -0.936
H 0.030 1.069 -2.960
C -1.187 -1.165 2.684
O -0.426 -1.344 3.609
H 1.429 -0.255 1.524
C 0.516 -0.234 0.958
H 1.811 1.462 -3.194
N -0.988 0.021 -0.605
N -1.679 -0.470 0.425

Structure: C=Cc1cc(C=O)n[nH]1

13
C5H5ClN2
N -0.012 -1.947 1.027
C -0.123 -0.010 -0.134
H 1.702 1.778 0.948
C -0.913 -2.053 0.066
H -1.689 -0.700 -1.533
H 1.288 3.140 -0.218
C 1.111 2.128 0.112
Cl -1.783 -3.507 -0.147
C -1.036 -0.881 -0.699
H 1.163 -0.371 1.516
C 0.201 1.360 -0.494
H -0.364 1.756 -1.327
N 0.455 -0.693 0.883

Structure: C=Cc1cc(Cl)n[nH]1